## Computed conformers of CN[C@H]1CCCC[C@H]2[C@@H](C1)[C@@H]([N+](=O)[O-])O[C@@H]2C(=O)OC (gas phase, atoms numbered as in the SMILES, hydrogens last, ±0.4 kJ/mol)

conformer: shape | ΔE (kJ/mol)
- 1: C1-N2-C3-C4 65°; C9-C11-N12-O13 84°; O15-C16-C17-O18 -29°; C16-C17-O19-C20 176° | 0.00
- 2: C1-N2-C3-C4 165°; C9-C11-N12-O13 -94°; O15-C16-C17-O18 154°; C16-C17-O19-C20 -178° | 2.02
- 3: C1-N2-C3-C4 177°; C9-C11-N12-O13 -92°; O15-C16-C17-O18 -36°; C16-C17-O19-C20 175° | 2.38
- 4: C1-N2-C3-C4 164°; C9-C11-N12-O13 74°; O15-C16-C17-O18 -24°; C16-C17-O19-C20 176° | 3.72
- 5: C1-N2-C3-C4 61°; C9-C11-N12-O13 -105°; O15-C16-C17-O18 -21°; C16-C17-O19-C20 176° | 5.40